**Calculated conformers (isolated molecules, atoms numbered as in the SMILES, hydrogens last, ±0.1 kcal/mol)**

**CN(C)COC(=O)OC[SiH3]**

conformer	shape	energy above the lowest (kcal/mol)
1	C1-N2-C4-O5 -68°; N2-C4-O5-C6 100°; C4-O5-C6-O7 3°; O5-C6-O8-C9 -180°; C6-O8-C9-Si10 -179°	0.00
2	C1-N2-C4-O5 -69°; N2-C4-O5-C6 99°; C4-O5-C6-O7 4°; O5-C6-O8-C9 179°; C6-O8-C9-Si10 -86°	0.26
3	C1-N2-C4-O5 -65°; N2-C4-O5-C6 179°; C4-O5-C6-O7 0°; O5-C6-O8-C9 -180°; C6-O8-C9-Si10 -179°	0.38
4	C1-N2-C4-O5 -65°; N2-C4-O5-C6 178°; C4-O5-C6-O7 0°; O5-C6-O8-C9 -179°; C6-O8-C9-Si10 87°	0.84
5	C1-N2-C4-O5 -65°; N2-C4-O5-C6 -176°; C4-O5-C6-O7 1°; O5-C6-O8-C9 -177°; C6-O8-C9-Si10 88°	0.85

**COC(=O)COC(=O)OCC1CCC1**

conformer	shape	energy above the lowest (kcal/mol)
1	C1-O2-C3-O4 1°; O2-C3-C5-O6 174°; C3-C5-O6-C7 -72°; C5-O6-C7-O8 -6°; O6-C7-O9-C10 180°	0.00
2	C1-O2-C3-O4 -1°; O2-C3-C5-O6 -175°; C3-C5-O6-C7 72°; C5-O6-C7-O8 5°; O6-C7-O9-C10 180°	0.16
3	C1-O2-C3-O4 0°; O2-C3-C5-O6 -176°; C3-C5-O6-C7 72°; C5-O6-C7-O8 6°; O6-C7-O9-C10 -180°	0.16
4	C1-O2-C3-O4 1°; O2-C3-C5-O6 175°; C3-C5-O6-C7 -71°; C5-O6-C7-O8 -6°; O6-C7-O9-C10 -176°	0.30
5	C1-O2-C3-O4 0°; O2-C3-C5-O6 176°; C3-C5-O6-C7 -73°; C5-O6-C7-O8 -5°; O6-C7-O9-C10 180°	0.47

**COC(=O)COC(=O)OCCl**

conformer	shape	energy above the lowest (kcal/mol)
1	C1-O2-C3-O4 0°; O2-C3-C5-O6 -179°; C3-C5-O6-C7 73°; C5-O6-C7-O8 7°; O6-C7-O9-C10 -176°	0.00
2	C1-O2-C3-O4 4°; O2-C3-C5-O6 11°; C3-C5-O6-C7 68°; C5-O6-C7-O8 4°; O6-C7-O9-C10 176°	0.72
3	C1-O2-C3-O4 0°; O2-C3-C5-O6 -176°; C3-C5-O6-C7 72°; C5-O6-C7-O8 6°; O6-C7-O9-C10 180°	2.11
4	C1-O2-C3-O4 0°; O2-C3-C5-O6 -179°; C3-C5-O6-C7 179°; C5-O6-C7-O8 0°; O6-C7-O9-C10 -176°	2.49
5	C1-O2-C3-O4 3°; O2-C3-C5-O6 11°; C3-C5-O6-C7 70°; C5-O6-C7-O8 3°; O6-C7-O9-C10 180°	2.82

**COC(=O)COC(=O)OCOC(C)=O**

conformer	shape	energy above the lowest (kcal/mol)
1	C1-O2-C3-O4 0°; O2-C3-C5-O6 -178°; C3-C5-O6-C7 73°; C5-O6-C7-O8 4°; O6-C7-O9-C10 178°	0.00
2	C1-O2-C3-O4 2°; O2-C3-C5-O6 6°; C3-C5-O6-C7 73°; C5-O6-C7-O8 3°; O6-C7-O9-C10 -177°	0.42
3	C1-O2-C3-O4 3°; O2-C3-C5-O6 11°; C3-C5-O6-C7 71°; C5-O6-C7-O8 2°; O6-C7-O9-C10 179°	0.54
4	C1-O2-C3-O4 -2°; O2-C3-C5-O6 -8°; C3-C5-O6-C7 -73°; C5-O6-C7-O8 -3°; O6-C7-O9-C10 177°	0.63
5	C1-O2-C3-O4 2°; O2-C3-C5-O6 5°; C3-C5-O6-C7 71°; C5-O6-C7-O8 -179°; O6-C7-O9-C10 -174°	1.41

**COC(=O)COC(=O)OCS(C)(=O)=O**

conformer	shape	energy above the lowest (kcal/mol)
1	C1-O2-C3-O4 6°; O2-C3-C5-O6 8°; C3-C5-O6-C7 67°; C5-O6-C7-O8 9°; O6-C7-O9-C10 171°	0.00
2	C1-O2-C3-O4 -1°; O2-C3-C5-O6 -177°; C3-C5-O6-C7 73°; C5-O6-C7-O8 5°; O6-C7-O9-C10 -171°	0.09
3	C1-O2-C3-O4 -1°; O2-C3-C5-O6 -179°; C3-C5-O6-C7 72°; C5-O6-C7-O8 8°; O6-C7-O9-C10 179°	1.01
4	C1-O2-C3-O4 2°; O2-C3-C5-O6 8°; C3-C5-O6-C7 72°; C5-O6-C7-O8 3°; O6-C7-O9-C10 -179°	2.16
5	C1-O2-C3-O4 0°; O2-C3-C5-O6 178°; C3-C5-O6-C7 177°; C5-O6-C7-O8 -1°; O6-C7-O9-C10 -169°	2.34

**COC(=O)COC(=O)OC[S@@](C)=O**

conformer	shape	energy above the lowest (kcal/mol)
1	C1-O2-C3-O4 0°; O2-C3-C5-O6 -177°; C3-C5-O6-C7 72°; C5-O6-C7-O8 7°; O6-C7-O9-C10 -180°	0.00
2	C1-O2-C3-O4 3°; O2-C3-C5-O6 8°; C3-C5-O6-C7 72°; C5-O6-C7-O8 3°; O6-C7-O9-C10 -177°	0.17
3	C1-O2-C3-O4 0°; O2-C3-C5-O6 178°; C3-C5-O6-C7 -73°; C5-O6-C7-O8 -7°; O6-C7-O9-C10 180°	0.58
4	C1-O2-C3-O4 -2°; O2-C3-C5-O6 -8°; C3-C5-O6-C7 -72°; C5-O6-C7-O8 -2°; O6-C7-O9-C10 179°	0.64
5	C1-O2-C3-O4 3°; O2-C3-C5-O6 10°; C3-C5-O6-C7 70°; C5-O6-C7-O8 3°; O6-C7-O9-C10 -180°	1.01